Tautomers, computed (isolated molecules, 298.15 K, ±1.5 kJ/mol):

tautomer A: tautomer B, ΔH (A to B) (kJ/mol), ΔG (A to B) (kJ/mol), B at equilibrium (%)
- OC=C1C=CCCC1: O=CC1C=CCCC1, -12, -12, >99